**Deprotonation enthalpies of CC(=O)NCSCF, calculated (isolated molecules, 298.15 K, ±0.5 kcal/mol)**

{"ion_formed": "CC(=O)[N-]CSCF", "atom": "N", "deprotonation_enthalpy_kcal_per_mol": 348.6}
{"ion_formed": "[CH2-]C(=O)NCSCF", "atom": "C", "deprotonation_enthalpy_kcal_per_mol": 365.5}